Conformers, calculated (isolated molecules, atoms numbered as in the SMILES, hydrogens last, ±0.1 kcal/mol):

CC(C)c1cccc(N[C@H](CO)[C@@H](O)c2nnn[nH]2)c1:

| conformer | shape | energy above the lowest (kcal/mol) |
| --- | --- | --- |
| 1 | C1-C2-C4-C5 -116°; C7-C8-N9-C10 129°; C8-N9-C10-C11 -95°; N9-C10-C11-O12 -40°; C10-C11-O12-H35 -77°; hydrogen bond N9-H···O12 2.22 Å; hydrogen bond O12-H···N16 1.91 Å | 0.00 |
| 2 | C1-C2-C4-C5 63°; C7-C8-N9-C10 -54°; C8-N9-C10-C11 -87°; N9-C10-C11-O12 -54°; C10-C11-O12-H35 -170°; hydrogen bond O14-H···N16 2.13 Å | 2.04 |
| 3 | C1-C2-C4-C5 69°; C7-C8-N9-C10 -158°; C8-N9-C10-C11 -100°; N9-C10-C11-O12 -56°; C10-C11-O12-H35 62°; hydrogen bond O14-H···O12 1.90 Å | 2.49 |
| 4 | C1-C2-C4-C5 -122°; C7-C8-N9-C10 19°; C8-N9-C10-C11 -96°; N9-C10-C11-O12 -56°; C10-C11-O12-H35 62°; hydrogen bond O14-H···O12 1.90 Å | 2.54 |
| 5 | C1-C2-C4-C5 -115°; C7-C8-N9-C10 170°; C8-N9-C10-C11 -155°; N9-C10-C11-O12 53°; C10-C11-O12-H35 178°; hydrogen bond N9-H···O12 2.18 Å | 3.21 |

CC(C)c1cccc(N[Si](C)(C)C)c1/C=N/O:

| conformer | shape | energy above the lowest (kcal/mol) |
| --- | --- | --- |
| 1 | C1-C2-C4-C5 -101°; C7-C8-N9-Si10 2°; C8-N9-Si10-C11 -63°; C8-C14-C15-N16 2°; C15-N16-O17-H39 180°; hydrogen bond N9-H···N16 1.86 Å | 0.00 |
| 2 | C1-C2-C4-C5 -113°; C7-C8-N9-Si10 2°; C8-N9-Si10-C11 179°; C8-C14-C15-N16 -2°; C15-N16-O17-H39 179°; hydrogen bond N9-H···N16 1.86 Å | 1.99 |

CC(C)c1cccc(OC(=O)c2nncc(C(C)(C)C)n2)c1:

| conformer | shape | energy above the lowest (kcal/mol) |
| --- | --- | --- |
| 1 | C1-C2-C4-C5 -123°; C7-C8-O9-C10 -129°; C8-O9-C10-O11 2°; O9-C10-C12-N13 17°; C15-C16-C17-C18 -1° | 0.00 |
| 2 | C1-C2-C4-C5 60°; C7-C8-O9-C10 -56°; C8-O9-C10-O11 -1°; O9-C10-C12-N13 -14°; C15-C16-C17-C18 -123° | 0.28 |
| 3 | C1-C2-C4-C5 55°; C7-C8-O9-C10 -121°; C8-O9-C10-O11 2°; O9-C10-C12-N13 -5°; C15-C16-C17-C18 3° | 0.31 |
| 4 | C1-C2-C4-C5 -126°; C7-C8-O9-C10 -127°; C8-O9-C10-O11 -2°; O9-C10-C12-N13 -34°; C15-C16-C17-C18 -177° | 0.43 |
| 5 | C1-C2-C4-C5 59°; C7-C8-O9-C10 -69°; C8-O9-C10-O11 -1°; O9-C10-C12-N13 -142°; C15-C16-C17-C18 -121° | 0.64 |

CC(C)c1cccc(O[C@]2(P(C)C)OCCCS2)c1:

| conformer | shape | energy above the lowest (kcal/mol) |
| --- | --- | --- |
| 1 | C1-C2-C4-C5 26°; C7-C8-O9-C10 -168°; C8-O9-C10-P11 60°; O9-C10-P11-C12 170°; O9 on C10 axial; P11 on C10 equatorial | 0.00 |
| 2 | C1-C2-C4-C5 -66°; C7-C8-O9-C10 -74°; C8-O9-C10-P11 -172°; O9-C10-P11-C12 46°; O9 on C10 equatorial; P11 on C10 axial | 0.54 |
| 3 | C1-C2-C4-C5 -114°; C7-C8-O9-C10 -104°; C8-O9-C10-P11 48°; O9-C10-P11-C12 -83°; O9 on C10 axial; P11 on C10 equatorial | 0.63 |
| 4 | C1-C2-C4-C5 -118°; C7-C8-O9-C10 -171°; C8-O9-C10-P11 170°; O9-C10-P11-C12 -56°; O9 on C10 equatorial; P11 on C10 axial | 0.78 |
| 5 | C1-C2-C4-C5 63°; C7-C8-O9-C10 -104°; C8-O9-C10-P11 48°; O9-C10-P11-C12 -83°; O9 on C10 axial; P11 on C10 equatorial | 0.93 |

CC(C)c1cccc(Oc2ccc(S(N)(=O)=O)cc2)c1:

| conformer | shape | energy above the lowest (kcal/mol) |
| --- | --- | --- |
| 1 | C1-C2-C4-C5 -117°; C7-C8-O9-C10 -105°; C8-O9-C10-C11 6°; C12-C13-S14-N15 -99°; C13-S14-N15-H33 -125° | 0.00 |
| 2 | C1-C2-C4-C5 122°; C7-C8-O9-C10 -60°; C8-O9-C10-C11 -20°; C12-C13-S14-N15 -90°; C13-S14-N15-H33 119° | 0.13 |
| 3 | C1-C2-C4-C5 61°; C7-C8-O9-C10 -86°; C8-O9-C10-C11 177°; C12-C13-S14-N15 -87°; C13-S14-N15-H33 121° | 0.14 |
| 4 | C1-C2-C4-C5 62°; C7-C8-O9-C10 -105°; C8-O9-C10-C11 10°; C12-C13-S14-N15 -93°; C13-S14-N15-H33 115° | 0.15 |
| 5 | C1-C2-C4-C5 -59°; C7-C8-O9-C10 -85°; C8-O9-C10-C11 -3°; C12-C13-S14-N15 -85°; C13-S14-N15-H33 121° | 0.21 |

CC(C)c1cccc(S)c1/C=N\O:

| conformer | shape | energy above the lowest (kcal/mol) |
| --- | --- | --- |
| 1 | C1-C2-C4-C5 -61°; C7-C8-S9-H24 -146°; C8-C10-C11-N12 -115°; C11-N12-O13-H26 178° | 0.00 |
| 2 | C1-C2-C4-C5 -60°; C7-C8-S9-H24 -16°; C8-C10-C11-N12 116°; C11-N12-O13-H26 -177° | 0.34 |